Effects of one substituent, calculated (isolated molecules, 298.15 K, ±2 kJ/mol):

**Bond dissociation enthalpy**

substituent: molecule, product, bond dissociation enthalpy (kJ/mol)
formyl: C#CCc1cccnc1C=O, C#CCc1cc[c]nc1C=O + [H], 453
H: C#CCc1cccnc1 (3-propargylpyridine), C#CCc1cc[c]nc1 + [H], 451
propynyl: C#CCc1cccnc1C#CC, C#CCc1cc[c]nc1C#CC + [H], 449
4-methoxyphenyl: C#CCc1cccnc1-c1ccc(OC)cc1, C#CCc1cc[c]nc1-c1ccc(OC)cc1 + [H], 447
acetamido: C#CCc1cccnc1NC(C)=O, C#CCc1cc[c]nc1NC(C)=O + [H], 454
4-pyridyl: C#CCc1cccnc1-c1ccncc1, C#CCc1cc[c]nc1-c1ccncc1 + [H], 449

ethynyl: C#CCNCN, C#CCN[CH]N + [H], 389
vinyl: C=CCNCN, C=CCN[CH]N + [H], 382
methyl: CCNCN, CCN[CH]N + [H], 383
nitro: NCNC[N+](=O)[O-], N[CH]NC[N+](=O)[O-] + [H], 392
trifluoromethyl: NCNCC(F)(F)F, N[CH]NCC(F)(F)F + [H], 385
tert-butyl: CC(C)(C)CNCN, CC(C)(C)CN[CH]N + [H], 382
methylsulfonyl: CS(=O)(=O)CNCN, CS(=O)(=O)CN[CH]N + [H], 387
cyclopropyl: NCNCC1CC1, N[CH]NCC1CC1 + [H], 383
isopropyl: CC(C)CNCN, CC(C)CN[CH]N + [H], 379
chloro: NCNCCl, N[CH]NCCl + [H], 390
amino: NCNCN, N[CH]NCN + [H], 385
ethyl: CCCNCN, CCCN[CH]N + [H], 382
H: CNCN, CN[CH]N + [H], 381
aminomethyl: NCCNCN, N[CH]NCCN + [H], 382
benzyl: NCNCCc1ccccc1, N[CH]NCCc1ccccc1 + [H], 386
fluoro: NCNCF, N[CH]NCF + [H], 386
mercapto: NCNCS, N[CH]NCS + [H], 382
dimethylamino: CN(C)CNCN, CN(C)CN[CH]N + [H], 384
cyano: N#CCNCN, N#CCN[CH]N + [H], 386
acetamido: CC(=O)NCNCN, CC(=O)NCN[CH]N + [H], 387
phenyl: NCNCc1ccccc1, N[CH]NCc1ccccc1 + [H], 382
formyl: NCNCC=O, N[CH]NCC=O + [H], 384
carbamoyl: NCNCC(N)=O, N[CH]NCC(N)=O + [H], 382
hydroxy: NCNCO, N[CH]NCO + [H], 382
methylthio: CSCNCN, CSCN[CH]N + [H], 390
methoxycarbonyl: COC(=O)CNCN, COC(=O)CN[CH]N + [H], 383
hydroxymethyl: NCNCCO, N[CH]NCCO + [H], 386
carboxy: NCNCC(=O)O, N[CH]NCC(=O)O + [H], 384
acetyl: CC(=O)CNCN, CC(=O)CN[CH]N + [H], 387
methoxy: COCNCN, COCN[CH]N + [H], 384
acetoxy: CC(=O)OCNCN, CC(=O)OCN[CH]N + [H], 387
bromo: NCNCBr, N[CH]NCBr + [H], 384

**Hydrogenation of the C=N bond with [H][H]**

substituent: molecule, product, reaction enthalpy (kJ/mol)
methyl: CC#CCC(=N)OCC, CC#CCC(N)OCC, -52
isopropenyl: C=C(C)COC(=N)CC#CC, C=C(C)COC(N)CC#CC, -53
phenyl: CC#CCC(=N)OCc1ccccc1, CC#CCC(N)OCc1ccccc1, -56
phenoxy: CC#CCC(=N)OCOc1ccccc1, CC#CCC(N)OCOc1ccccc1, -62
hydroxymethyl: CC#CCC(=N)OCCO, CC#CCC(N)OCCO, -54
2-hydroxyethyl: CC#CCC(=N)OCCCO, CC#CCC(N)OCCCO, -50
trifluoromethyl: CC#CCC(=N)OCC(F)(F)F, CC#CCC(N)OCC(F)(F)F, -56
H: CC#CCC(=N)OC, CC#CCC(N)OC, -51
propargyl: C#CCCOC(=N)CC#CC, C#CCCOC(N)CC#CC, -54